Computed proton affinities (isolated molecules, 298.15 K, ±2 kJ/mol)

NCc1cc(C(=O)O)on1:

ion formed: atom, proton affinity (kJ/mol)
- [NH3+]Cc1cc(C(=O)O)on1: N, 895.9
- NCc1cc(C(=O)O)o[nH+]1: N, 877.7
- NCc1cc(C(O)=[OH+])on1: O, 805.5
- NCc1cc(C(=O)[OH2+])on1: O, 718.8

NCc1cc(C2CC2)no1:

- NCc1cc(C2CC2)[nH+]o1: N, 909.2
- [NH3+]Cc1cc(C2CC2)no1: N, 897.3

NCc1cc(C=O)no1:

- [NH3+]Cc1cc(C=O)no1: N, 867.9
- NCc1cc(C=O)[nH+]o1: N, 850.5
- NCc1cc(C=[OH+])no1: O, 797.8

NCc1cc(C=O)on1:

- [NH3+]Cc1cc(C=O)on1: N, 890.6
- NCc1cc(C=O)o[nH+]1: N, 869.6
- NCc1cc(C=[OH+])on1: O, 801.9

NCc1cc(CO)no1:

- NCc1cc(CO)[nH+]o1: N, 907.8
- [NH3+]Cc1cc(CO)no1: N, 892.2
- NCc1cc(C[OH2+])no1: O, 811.3

NCc1cc(Cc2ccccc2)on1:

- NCc1cc(Cc2ccccc2)o[nH+]1: N, 927.3
- [NH3+]Cc1cc(Cc2ccccc2)on1: N, 926.6

NCc1cc(Cl)on1:

- [NH3+]Cc1cc(Cl)on1: N, 898.7
- NCc1cc(Cl)o[nH+]1: N, 883.3

NCc1cc(O)no1:

- [NH3+]Cc1cc(O)no1: N, 884.7
- NCc1cc(O)[nH+]o1: N, 882.9
- NCc1cc([OH2+])no1: O, 696.4

NCc1cc(O)on1:

- [NH3+]Cc1cc(O)on1: N, 914.3
- NCc1cc(O)o[nH+]1: N, 906.8
- NCc1cc([OH2+])on1: O, 669.8

Nc1cc(-c2ccccc2)no1:

- Nc1cc(-c2ccccc2)[nH+]o1: N, 929.0
- [NH3+]c1cc(-c2ccccc2)no1: N, 813.5

Nc1cc(-c2ccccc2)on1:

- Nc1cc(-c2ccccc2)o[nH+]1: N, 919.9
- [NH3+]c1cc(-c2ccccc2)on1: N, 847.1

Nc1cc(Br)no1:

- Nc1cc(Br)[nH+]o1: N, 884.2
- [NH3+]c1cc(Br)no1: N, 783.1